Computed isomers (gas phase, 298.15 K):

**C7H11BrO2 (±0.2 kcal/mol)**

isomer: relative enthalpy (kcal/mol)
CC(C)C(=O)/C=C\[C@@H](O)Br: 0.0
CC(C)C(=O)/C=C/[C@@H](O)Br: 1.4

**C10H18N2OS (±0.2 kcal/mol)**

CC[C@@H]1CCC[C@H](C#N)[C@@H](NO)SC1: 0.0
CC[C@@H]1CCC[C@@H](C#N)[C@H](NO)SC1: 1.3
CC[C@@H]1CCC[C@H](C#N)[C@H](NO)SC1: 1.4
CC[C@@H]1CCC[C@@H](C#N)[C@@H](NO)SC1: 2.1

**C12H17NO (±0.6 kcal/mol)**

CC(=O)C[C@@H](CN)Cc1ccccc1: 0.0
CC(=O)C[C@@H](CCN)c1ccccc1: 1.9
CCC[C@@H](CC=O)c1ccc(N)cc1: 2.8
Cc1ccc([C@@H](CC=O)CCN)cc1: 6.5
NC[C@@H](CC=O)CCc1ccccc1: 8.9
CN(C)C[C@@H](CC=O)c1ccccc1: 19.3
C=C(C)C[C@@H](CN)Oc1ccccc1: 21.9
C=C(C)[C@@H](CN)COc1ccccc1: 24.2